Conformers, computed (gas phase, atoms numbered as in the SMILES, hydrogens last, machine-learned potential, ±0.4 kJ/mol)

**CC(=O)Nc1nc(C(=O)Oc2nnn[nH]2)n[nH]1**

conformer: shape | ΔE (kJ/mol)
1: C1-C2-N4-C5 178°; C2-N4-C5-N6 -180°; N6-C7-C8-O9 -180°; C7-C8-O10-C11 -180°; C8-O10-C11-N12 180°; hydrogen bond N17-H···O3 2.08 Å | 0.0
2: C1-C2-N4-C5 -180°; C2-N4-C5-N6 -180°; N6-C7-C8-O9 0°; C7-C8-O10-C11 180°; C8-O10-C11-N12 -180°; hydrogen bond N17-H···O3 2.08 Å | 0.1
3: C1-C2-N4-C5 -179°; C2-N4-C5-N6 179°; N6-C7-C8-O9 153°; C7-C8-O10-C11 -37°; C8-O10-C11-N12 -41°; hydrogen bond N17-H···O3 2.08 Å | 19.8
4: C1-C2-N4-C5 179°; C2-N4-C5-N6 -180°; N6-C7-C8-O9 0°; C7-C8-O10-C11 180°; C8-O10-C11-N12 1°; hydrogen bond N17-H···O3 2.08 Å | 22.6

**C#Cc1n[nH]c2cc(/C=N/O)ccc12**

1: C7-C8-C9-N10 180°; C9-N10-O11-H19 180° | 0.0
2: C7-C8-C9-N10 0°; C9-N10-O11-H19 180° | 1.2

**CO[C@]1(N)CC[C@H](C(N)=O)[C@H](C#Cc2nnno2)OC1**

1: C1-O2-C3-N4 50°; O2-C3-N4-H24 49°; C6-C7-C8-N9 -103°; C7-C8-N9-H31 4°; hydrogen bond N9-H···O19 1.98 Å | 0.0
2: C1-O2-C3-N4 168°; O2-C3-N4-H24 52°; C6-C7-C8-N9 -99°; C7-C8-N9-H31 -177°; hydrogen bond N9-H···O19 1.98 Å | 0.1
3: C1-O2-C3-N4 -171°; O2-C3-N4-H24 61°; C6-C7-C8-N9 -100°; C7-C8-N9-H31 -178°; hydrogen bond N9-H···O19 2.13 Å | 0.6
4: C1-O2-C3-N4 62°; O2-C3-N4-H24 69°; C6-C7-C8-N9 -73°; C7-C8-N9-H31 -176°; hydrogen bond N9-H···O19 2.17 Å | 0.6
5: C1-O2-C3-N4 -60°; O2-C3-N4-H24 64°; C6-C7-C8-N9 -98°; C7-C8-N9-H31 -1°; hydrogen bond N9-H···O19 1.98 Å | 2.8

**CO[C@]1(N)CC[C@H](C(N)=O)[C@@H](C#Cc2nnno2)OC1**

1: C1-O2-C3-N4 59°; O2-C3-N4-H24 61°; C6-C7-C8-N9 109°; C7-C8-N9-H31 177° | 0.0
2: C1-O2-C3-N4 68°; O2-C3-N4-H24 -78°; C6-C7-C8-N9 102°; C7-C8-N9-H31 178° | 0.8
3: C1-O2-C3-N4 175°; O2-C3-N4-H24 -57°; C6-C7-C8-N9 109°; C7-C8-N9-H31 12° | 2.0
4: C1-O2-C3-N4 175°; O2-C3-N4-H24 59°; C6-C7-C8-N9 102°; C7-C8-N9-H31 6° | 2.3
5: C1-O2-C3-N4 -70°; O2-C3-N4-H24 -58°; C6-C7-C8-N9 -48°; C7-C8-N9-H31 17° | 3.9